Electron affinities of radicals (computed, gas phase, 298.15 K, machine-learned potential, ±1.7 kJ/mol)

radical: anion; electron affinity (kJ/mol)
- CC([SiH3])C[O]: CC([SiH3])C[O-]; 199
- CC([NH])N=O: CC([NH-])N=O; 174
- O=[N+]([O-])C1CCC[N]C1: O=[N+]([O-])C1CCC[N-]C1; 155